Interaction energies (computed, isolated molecules, molecules kept rigid in the shapes that they have in contact, zero with the same shapes far apart, machine-learned potential, ±0.1 kcal/mol)

C#CCOC and uracil (O=c1cc[nH]c(=O)[nH]1), O···H

distance (Å),energy (kcal/mol)
1.44,-4.0
1.64,-9.9
1.84,-11.2
2.04,-10.5
2.24,-9.2
2.54,-7.1
2.84,-5.4
3.34,-3.4
3.84,-2.3
4.84,-1.1
5.84,-0.6
7.84,-0.2

N#C[C@@H](O)S and 2-pyridone (O=c1cccc[nH]1), H···O

distance (Å),energy (kcal/mol)
1.29,-5.2
1.49,-13.9
1.69,-15.7
1.89,-14.8
2.09,-12.8
2.39,-9.6
2.69,-7.0
3.19,-4.1
3.69,-2.4
4.69,-1.0
5.69,-0.5
7.69,-0.2

NC(=O)CCBr and OC=O, O···H

distance (Å),energy (kcal/mol)
1.25,-3.9
1.45,-15.9
1.65,-18.4
1.85,-17.1
2.05,-14.7
2.35,-10.9
2.65,-7.9
3.15,-4.7
3.65,-2.9
4.65,-1.3
5.65,-0.7
7.65,-0.3

ammonia (N) and carbon dioxide (O=C=O), N···C

distance (Å),energy (kcal/mol)
2.52,-1.3
2.72,-2.8
2.92,-3.1
3.12,-2.9
3.32,-2.6
3.62,-1.9
3.92,-1.4
4.42,-0.8
4.92,-0.5
5.92,-0.2
6.92,-0.1
8.92,0.0

C=CCC(Cl)Cl and thiophene (c1ccsc1), Cl···S

distance (Å),energy (kcal/mol)
3.57,-2.1
3.77,-4.1
3.97,-4.5
4.17,-4.3
4.37,-3.8
4.67,-2.9
4.97,-2.2
5.47,-1.3
5.97,-0.8
6.97,-0.3
7.97,-0.2
9.97,0.0

FC1C=C1 and chloroform (ClC(Cl)Cl), C···Cl

distance (Å),energy (kcal/mol)
3.29,-2.6
3.49,-4.3
3.69,-4.7
3.89,-4.5
4.09,-4.0
4.39,-3.1
4.69,-2.4
5.19,-1.5
5.69,-1.0
6.69,-0.5
7.69,-0.3
9.69,-0.1